## Electron affinities of radicals, computed (gas phase, 298.15 K, machine-learned potential, ±2 kJ/mol)

| radical | anion | electron affinity (kJ/mol) |
| --- | --- | --- |
| CP(C)CNC(=O)[CH]N | CP(C)CNC(=O)[CH-]N | 116.8 |
| CS(=O)(=O)C(N)C(=O)NCC[NH] | CS(=O)(=O)C(N)C(=O)NCC[NH-] | 164.3 |
| CS(=O)(=O)C(N)C(=O)N[CH]C#N | CS(=O)(=O)C(N)C(=O)N[CH-]C#N | 185.9 |
| CS(=O)(=O)C(N)C(=O)N[CH]C(=O)O | CS(=O)(=O)C(N)C(=O)N[CH-]C(=O)O | 214.2 |
| CS(=O)(=O)C(N)C(=O)N[CH]C=O | CS(=O)(=O)C(N)C(=O)N[CH-]C=O | 216.6 |
| CS(=O)(=O)[CH]NC(=O)C(N)Br | CS(=O)(=O)[CH-]NC(=O)C(N)Br | 220.1 |
| CS(=O)(=O)[C](N)C(=O)NCC=O | CS(=O)(=O)[C-](N)C(=O)NCC=O | 220.5 |
| CS(=O)(=O)[CH]NC(=O)C(N)C(=O)O | CS(=O)(=O)[CH-]NC(=O)C(N)C(=O)O | 226.5 |
| CS(=O)(=O)[C](N)C(=O)NCCN | CS(=O)(=O)[C-](N)C(=O)NCCN | 228.0 |
| CS(=O)(=O)[C](N)C(=O)NCC#N | CS(=O)(=O)[C-](N)C(=O)NCC#N | 234.4 |
| CS(=O)(=O)[C](N)C(=O)NCBr | CS(=O)(=O)[C-](N)C(=O)NCBr | 241.9 |
| CS(=O)(=O)C([NH])C(=O)NCBr | CS(=O)(=O)C([NH-])C(=O)NCBr | 242.9 |
| CS(=O)(=O)[C](N)C(=O)NCO | CS(=O)(=O)[C-](N)C(=O)NCO | 245.3 |
| CS(=O)(=O)[C](N)C(=O)NCF | CS(=O)(=O)[C-](N)C(=O)NCF | 246.2 |
| CS(=O)(=O)CNC(=O)[C](N)C(=O)O | CS(=O)(=O)CNC(=O)[C-](N)C(=O)O | 250.9 |
| CS(=O)(=O)[C](N)C(=O)NCC(=O)O | CS(=O)(=O)[C-](N)C(=O)NCC(=O)O | 251.2 |
| CS(=O)(=O)[C](N)C(=O)NCCl | CS(=O)(=O)[C-](N)C(=O)NCCl | 256.7 |
| [CH2]S(=O)(=O)CNC(=O)C(N)Br | [CH2-]S(=O)(=O)CNC(=O)C(N)Br | 258.9 |
| CS(=O)(=O)[C](N)C(=O)NCCO | CS(=O)(=O)[C-](N)C(=O)NCCO | 260.4 |
| [CH2]S(=O)(=O)C(N)C(=O)NCCl | [CH2-]S(=O)(=O)C(N)C(=O)NCCl | 264.8 |
| CS(=O)(=O)C(N)C(=O)NC[O] | CS(=O)(=O)C(N)C(=O)NC[O-] | 268.9 |
| [CH2]S(=O)(=O)C(N)C(=O)NCF | [CH2-]S(=O)(=O)C(N)C(=O)NCF | 269.5 |
| [CH2]S(=O)(=O)C(N)C(=O)NCO | [CH2-]S(=O)(=O)C(N)C(=O)NCO | 269.5 |
| [CH2]S(=O)(=O)C(N)C(=O)NCCO | [CH2-]S(=O)(=O)C(N)C(=O)NCCO | 270.3 |
| CP(C)C[N]C(=O)CN | CP(C)C[N-]C(=O)CN | 271.2 |
| [CH2]S(=O)(=O)CNC(=O)C(N)C(=O)O | [CH2-]S(=O)(=O)CNC(=O)C(N)C(=O)O | 271.8 |
| [CH2]S(=O)(=O)C(N)C(=O)NCCN | [CH2-]S(=O)(=O)C(N)C(=O)NCCN | 272.3 |
| [CH2]S(=O)(=O)C(N)C(=O)NCBr | [CH2-]S(=O)(=O)C(N)C(=O)NCBr | 275.3 |
| [CH2]S(=O)(=O)C(N)C(=O)NCC=O | [CH2-]S(=O)(=O)C(N)C(=O)NCC=O | 277.1 |
| CS(=O)(=O)C(N)C(=O)NCC[O] | CS(=O)(=O)C(N)C(=O)NCC[O-] | 279.9 |
| [CH2]S(=O)(=O)C(N)C(=O)NCC#N | [CH2-]S(=O)(=O)C(N)C(=O)NCC#N | 293.9 |
| [CH2]S(=O)(=O)C(N)C(=O)NCC(=O)O | [CH2-]S(=O)(=O)C(N)C(=O)NCC(=O)O | 298.0 |
| CS(=O)(=O)C(N)C(=O)[N]CCN | CS(=O)(=O)C(N)C(=O)[N-]CCN | 343.5 |
| CS(=O)(=O)C(N)C(=O)[N]CCO | CS(=O)(=O)C(N)C(=O)[N-]CCO | 363.5 |
| CS(=O)(=O)C(N)C(=O)[N]CF | CS(=O)(=O)C(N)C(=O)[N-]CF | 367.7 |
| CS(=O)(=O)C(N)C(=O)[N]CO | CS(=O)(=O)C(N)C(=O)[N-]CO | 369.8 |
| CS(=O)(=O)C(N)C(=O)[N]CC=O | CS(=O)(=O)C(N)C(=O)[N-]CC=O | 377.1 |
| CS(=O)(=O)C[N]C(=O)C(N)Br | CS(=O)(=O)C[N-]C(=O)C(N)Br | 390.9 |
| CS(=O)(=O)C(N)C(=O)[N]CBr | CS(=O)(=O)C(N)C(=O)[N-]CBr | 391.0 |
| CS(=O)(=O)C(N)C(=O)[N]CCl | CS(=O)(=O)C(N)C(=O)[N-]CCl | 395.5 |
| CS(=O)(=O)C(N)C(=O)[N]CC#N | CS(=O)(=O)C(N)C(=O)[N-]CC#N | 397.3 |
| CS(=O)(=O)C(N)C(=O)NCC([O])=O | CS(=O)(=O)C(N)C(=O)NCC(=O)[O-] | 404.9 |
| CS(=O)(=O)C(N)C(=O)[N]CC(=O)O | CS(=O)(=O)C(N)C(=O)[N-]CC(=O)O | 410.9 |
| CS(=O)(=O)C[N]C(=O)C(N)C(=O)O | CS(=O)(=O)C[N-]C(=O)C(N)C(=O)O | 420.5 |